Proton affinities (calculated, gas phase, 298.15 K, machine-learned potential, ±0.6 kcal/mol)

**CC(Oc1ccccc1)C(C)c1cnccn1**

ion formed: atom | proton affinity (kcal/mol)
CC(Oc1ccccc1)C(C)c1cncc[nH+]1: N | 225.1
CC(Oc1ccccc1)C(C)c1c[nH+]ccn1: N | 220.6

**C=CC1CCCC(C)O1**

C=CC1CCCC(C)[OH+]1: O | 205.2

**CC(C)(C)c1cccc2cc(C(=O)O)[nH]c12**

CC(C)(C)c1cccc2cc(C(O)=[OH+])[nH]c12: O | 203.9